# Heats of reaction (calculated, isolated molecules, 298.15 K, machine-learned potential, ±3 kJ/mol)

reaction: type | reaction enthalpy (kJ/mol) | ΔG (kJ/mol)
- CC(C)C(=C=O)Cc1ccc(F)cc1[N+](=O)[O-] + water, O -> CC(C)C(=C=O)Cc1ccc(F)cc1 + nitric acid, O[N+](=O)[O-]: reverse of the nitration of the aromatic ring with nitric acid | 109 | 101
- isobutane, CC(C)C + O=C=CCc1ccc(F)cc1 -> CC(C)C(=C=O)Cc1ccc(F)cc1 + methane, C: reverse of the exchange of groups with methane | -18 | -11
- CC(C)C(=C=O)C(Cl)c1ccc(F)cc1 + hydrogen chloride, Cl -> CC(C)C(=C=O)Cc1ccc(F)cc1 + chlorine, ClCl: reverse of the chlorination of a saturated carbon | 117 | 114
- CC(C)C(=C=O)Cc1ccc(F)cc1Cl + hydrogen chloride, Cl -> CC(C)C(=C=O)Cc1ccc(F)cc1 + chlorine, ClCl: reverse of the chlorination of the aromatic ring | 118 | 115
- ethane, CC + CCC(=C=O)Cc1ccc(F)cc1 -> CC(C)C(=C=O)Cc1ccc(F)cc1 + methane, C: reverse of the exchange of groups with methane | -19 | -14
- CC(C)C(=C=O)Cc1ccc(F)c(Cl)c1 + hydrogen chloride, Cl -> CC(C)C(=C=O)Cc1ccc(F)cc1 + chlorine, ClCl: reverse of the chlorination of the aromatic ring | 112 | 109
- CC(C)C(=C=O)Cc1ccc(F)c([N+](=O)[O-])c1 + water, O -> CC(C)C(=C=O)Cc1ccc(F)cc1 + nitric acid, O[N+](=O)[O-]: reverse of the nitration of the aromatic ring with nitric acid | 97 | 90
- CC(CCl)C(=C=O)Cc1ccc(F)cc1 + hydrogen chloride, Cl -> CC(C)C(=C=O)Cc1ccc(F)cc1 + chlorine, ClCl: reverse of the chlorination of a saturated carbon | 120 | 116
- CC#Cc1ccc(C(=O)OCCl)cc1 + hydrogen chloride, Cl -> CC#Cc1ccc(C(=O)OC)cc1 + chlorine, ClCl: reverse of the chlorination of a saturated carbon | 118 | 114
- CC#Cc1ccc(C(=O)OC)cc1Cl + hydrogen chloride, Cl -> CC#Cc1ccc(C(=O)OC)cc1 + chlorine, ClCl: reverse of the chlorination of the aromatic ring | 118 | 116
- CC=Cc1ccc(C(=O)OC)cc1 -> CC#Cc1ccc(C(=O)OC)cc1 + hydrogen, [H][H]: reverse of the hydrogenation of the C#C bond to C=C | 164 | 124
- CC#Cc1ccc(C(=O)O)cc1 + methanol, CO -> CC#Cc1ccc(C(=O)OC)cc1 + water, O: reverse of the hydrolysis of the C(=O)-O bond | -21 | -15
- CC#Cc1ccc(C(=O)OC)c(Cl)c1 + hydrogen chloride, Cl -> CC#Cc1ccc(C(=O)OC)cc1 + chlorine, ClCl: reverse of the chlorination of the aromatic ring | 100 | 97
- CC#Cc1ccc(C(=O)OC)cc1[N+](=O)[O-] + water, O -> CC#Cc1ccc(C(=O)OC)cc1 + nitric acid, O[N+](=O)[O-]: reverse of the nitration of the aromatic ring with nitric acid | 107 | 101
- CC#Cc1ccc(C(=O)OC)c([N+](=O)[O-])c1 + water, O -> CC#Cc1ccc(C(=O)OC)cc1 + nitric acid, O[N+](=O)[O-]: reverse of the nitration of the aromatic ring with nitric acid | 97 | 91
- C#Cc1ccc(C(=O)OC)cc1 + ethane, CC -> CC#Cc1ccc(C(=O)OC)cc1 + methane, C: reverse of the exchange of groups with methane | -32 | -32